Bonds broken and formed, calculated (gas phase, 298.15 K, bond dissociation enthalpies in kJ/mol, from a machine-learned potential, ±2 kJ/mol)

CC(C)c1csc(F)n1 + ClCl (chlorine) → Cl (hydrogen chloride) + CC(C)(Cl)c1csc(F)n1; broken H-C in CC(C)c1csc(F)n1 357, Cl-Cl in ClCl (chlorine) 242; formed H-Cl in Cl (hydrogen chloride) 431, C-Cl in CC(C)(Cl)c1csc(F)n1 301; ΔH 599 - 732 = -133 kJ/mol

CCc1csc(C#N)n1 + Br (hydrogen bromide) → CCc1csc(Br)n1 + C#N (hydrogen cyanide); broken C-C in CCc1csc(C#N)n1 535, Br-H in Br (hydrogen bromide) 365; formed C-Br in CCc1csc(Br)n1 328, C-H in C#N (hydrogen cyanide) 528; ΔH 900 - 856 = 44 kJ/mol

CCc1csc(CC)n1 + Br (hydrogen bromide) → CCc1nc(C(C)Br)cs1 + [H][H] (hydrogen); broken C-H in CCc1csc(CC)n1 367, Br-H in Br (hydrogen bromide) 365; formed C-Br in CCc1nc(C(C)Br)cs1 245, H-H in [H][H] (hydrogen) 435; ΔH 732 - 680 = 52 kJ/mol